Molecules relaxed and distorted, computed positions (Å). Atoms in the order of the SMILES, hydrogens last

## OC[C@@H](CS)[C@@H]1CO1

1.11 eV higher:
atom x y z
O1 -0.11 2.37 1.14
C2 0.71 1.62 0.23
C3 0.07 0.46 -0.33
C4 0.89 -0.26 -1.51
S5 0.08 -1.46 -2.37
C6 -0.25 -0.57 0.79
C7 -1.51 -1.23 0.91
O8 -1.14 -0.19 1.81
H9 -0.65 1.76 1.62
H10 1.04 2.31 -0.52
H11 1.54 1.34 0.74
H12 -0.93 0.73 -0.68
H13 1.77 -0.42 -1.06
H14 1.15 0.53 -2.23
H15 0.19 -2.42 -1.35
H16 0.64 -1.21 1.16
H17 -1.58 -2.24 1.32
H18 -2.33 -0.99 0.26

Relaxed:
atom x y z
O1 -0.09 2.37 1.13
C2 0.75 1.63 0.29
C3 0.05 0.41 -0.33
C4 0.91 -0.18 -1.44
S5 0.12 -1.52 -2.38
C6 -0.22 -0.62 0.74
C7 -1.52 -1.26 0.90
O8 -1.10 -0.22 1.80
H9 -0.59 1.75 1.67
H10 1.08 2.30 -0.51
H11 1.65 1.30 0.82
H12 -0.90 0.75 -0.75
H13 1.87 -0.53 -1.05
H14 1.13 0.58 -2.18
H15 0.09 -2.42 -1.39
H16 0.66 -1.15 1.10
H17 -1.58 -2.24 1.35
H18 -2.32 -0.98 0.23

## CC(=O)C(=O)CCC(=O)C1CCC1

0.41 eV higher:
atom x y z
C1 0.30 3.33 1.88
C2 -0.82 3.05 0.92
O3 -1.94 3.41 1.10
C4 -0.45 2.26 -0.36
O5 0.69 2.36 -0.80
C6 -1.57 1.53 -1.04
C7 -1.11 0.12 -1.42
C8 -0.57 -0.58 -0.18
O9 -0.59 -0.02 0.96
C10 -0.04 -1.99 -0.29
C11 1.32 -2.07 -0.95
C12 1.68 -3.22 0.03
C13 0.49 -2.73 0.90
H14 -0.01 3.93 2.69
H15 1.09 3.87 1.30
H16 0.75 2.38 2.15
H17 -2.47 1.53 -0.40
H18 -1.82 2.04 -1.94
H19 -1.86 -0.48 -1.87
H20 -0.21 0.18 -2.08
H21 -0.76 -2.59 -0.92
H22 1.93 -1.16 -0.75
H23 1.40 -2.31 -2.02
H24 2.66 -3.19 0.45
H25 1.49 -4.21 -0.42
H26 0.76 -2.01 1.67
H27 -0.16 -3.50 1.34

Relaxed:
atom x y z
C1 0.32 3.34 1.85
C2 -0.82 3.05 0.92
O3 -1.97 3.39 1.11
C4 -0.47 2.30 -0.36
O5 0.65 2.36 -0.81
C6 -1.58 1.53 -1.05
C7 -1.08 0.13 -1.38
C8 -0.59 -0.58 -0.14
O9 -0.56 -0.01 0.93
C10 -0.07 -1.98 -0.32
C11 1.34 -2.07 -0.97
C12 1.66 -3.21 0.02
C13 0.48 -2.73 0.90
H14 -0.04 3.91 2.70
H15 1.10 3.88 1.32
H16 0.75 2.39 2.18
H17 -2.45 1.50 -0.40
H18 -1.85 2.06 -1.96
H19 -1.86 -0.47 -1.86
H20 -0.24 0.17 -2.08
H21 -0.79 -2.57 -0.89
H22 1.92 -1.17 -0.75
H23 1.39 -2.28 -2.03
H24 2.65 -3.22 0.47
H25 1.46 -4.18 -0.42
H26 0.80 -2.02 1.66
H27 -0.15 -3.49 1.35